Bond dissociation enthalpies of Cc1cc(O)no1 (calculated, gas phase, 298.15 K, from a machine-learned potential, ±0.019 eV):

bond: radicals formed; bond dissociation enthalpy (eV)
C-H: Cc1[c]c(O)no1 + [H]; 5.300
C-O: Cc1c[c]no1 + [OH]; 5.079
C-C: [CH3] + Oc1c[c]on1; 4.885
O-H: Cc1cc([O])no1 + [H]; 4.002
C-H: [CH2]c1cc(O)no1 + [H]; 3.919